Tautomers, calculated (gas phase, 298.15 K, ±0.4 kcal/mol)

tautomer A: tautomer B; ΔH (A to B) (kcal/mol); ΔG (A to B) (kcal/mol)
C=C(NC(C)=O)C1CC1: C=C(N=C(C)O)C1CC1; 10.7; 11.5
C=C(NC(C)=O)C1CC1: C=C(O)N=C(C)C1CC1; 17.1; 17.7
C=C(NC(C)=O)C1CC1: C=C(O)NC(=C)C1CC1; 23.6; 24.2
C=C(NC(C)=O)C1CC1: CC(=O)N=C(C)C1CC1; 1.2; 1.1
O=[N+]([O-])C(S)C1CCC1: [O-][N+](O)=C(S)C1CCC1; 9.6; 9.9
CSCC=CC(=O)CO: CSCC=CC(O)C=O; 6.1; 6.0
CSCC=CC(=O)CO: CSCC=CC(O)=CO; 7.2; 7.3
O=C(Cl)CC(F)(F)F: OC(Cl)=CC(F)(F)F; 17.2; 17.5